# Computed conformers (isolated molecules, atoms numbered as in the SMILES, hydrogens last, ±0.1 kcal/mol)

## CP(C)CC(=O)/C=C(/O)c1ccc(N)cc1

| conformer | shape | ΔE (kcal/mol) |
| --- | --- | --- |
| 1 | C1-P2-C4-C5 52°; P2-C4-C5-O6 -84°; C4-C5-C7-C8 -173°; C7-C8-O9-H26 169°; C7-C8-C10-C11 -48° | 0.00 |
| 2 | C1-P2-C4-C5 -178°; P2-C4-C5-O6 -74°; C4-C5-C7-C8 -8°; C7-C8-O9-H26 170°; C7-C8-C10-C11 118° | 0.41 |
| 3 | C1-P2-C4-C5 43°; P2-C4-C5-O6 76°; C4-C5-C7-C8 -38°; C7-C8-O9-H26 -9°; C7-C8-C10-C11 -39° | 0.44 |
| 4 | C1-P2-C4-C5 174°; P2-C4-C5-O6 -97°; C4-C5-C7-C8 -179°; C7-C8-O9-H26 -169°; C7-C8-C10-C11 -134° | 0.60 |
| 5 | C1-P2-C4-C5 169°; P2-C4-C5-O6 -102°; C4-C5-C7-C8 -174°; C7-C8-O9-H26 170°; C7-C8-C10-C11 -48° | 0.72 |

## CP(C)CC(=O)/C=C(\O)c1ccc(N)cc1

| conformer | shape | ΔE (kcal/mol) |
| --- | --- | --- |
| 1 | C1-P2-C4-C5 -52°; P2-C4-C5-O6 -85°; C4-C5-C7-C8 -178°; C7-C8-O9-H26 0°; C7-C8-C10-C11 -172°; hydrogen bond O9-H···O6 1.60 Å | 0.00 |
| 2 | C1-P2-C4-C5 -45°; P2-C4-C5-O6 -81°; C4-C5-C7-C8 -178°; C7-C8-O9-H26 0°; C7-C8-C10-C11 10°; hydrogen bond O9-H···O6 1.60 Å | 0.01 |
| 3 | C1-P2-C4-C5 168°; P2-C4-C5-O6 -110°; C4-C5-C7-C8 -177°; C7-C8-O9-H26 1°; C7-C8-C10-C11 166°; hydrogen bond O9-H···O6 1.61 Å | 0.50 |
| 4 | C1-P2-C4-C5 164°; P2-C4-C5-O6 -108°; C4-C5-C7-C8 -178°; C7-C8-O9-H26 0°; C7-C8-C10-C11 7°; hydrogen bond O9-H···O6 1.60 Å | 0.57 |
| 5 | C1-P2-C4-C5 -176°; P2-C4-C5-O6 -86°; C4-C5-C7-C8 -177°; C7-C8-O9-H26 0°; C7-C8-C10-C11 170°; hydrogen bond O9-H···O6 1.60 Å | 1.60 |

## COC(=O)c1cccc(S(C)(=O)=O)n1

| conformer | shape | ΔE (kcal/mol) |
| --- | --- | --- |
| 1 | C1-O2-C3-O4 -1°; O2-C3-C5-C6 178°; C8-C9-S10-C11 -138° | 0.00 |
| 2 | C1-O2-C3-O4 0°; O2-C3-C5-C6 0°; C8-C9-S10-C11 -180° | 1.45 |

## C[Si](C)(C)[C@H](CN)CCN

| conformer | shape | ΔE (kcal/mol) |
| --- | --- | --- |
| 1 | C1-Si2-C5-C6 -148°; Si2-C5-C6-N7 -60°; C5-C6-N7-H23 -68°; Si2-C5-C8-C9 -64°; C5-C8-C9-N10 -58° | 0.00 |
| 2 | C1-Si2-C5-C6 -155°; Si2-C5-C6-N7 -60°; C5-C6-N7-H23 175°; Si2-C5-C8-C9 -171°; C5-C8-C9-N10 176° | 0.00 |
| 3 | C1-Si2-C5-C6 -154°; Si2-C5-C6-N7 -60°; C5-C6-N7-H23 -67°; Si2-C5-C8-C9 -172°; C5-C8-C9-N10 173° | 0.27 |
| 4 | C1-Si2-C5-C6 -42°; Si2-C5-C6-N7 -52°; C5-C6-N7-H23 -76°; Si2-C5-C8-C9 69°; C5-C8-C9-N10 76°; hydrogen bond N7-H···N10 2.13 Å | 0.53 |
| 5 | C1-Si2-C5-C6 -36°; Si2-C5-C6-N7 174°; C5-C6-N7-H23 -55°; Si2-C5-C8-C9 -59°; C5-C8-C9-N10 -60° | 1.07 |